# Heats of reaction (calculated, gas phase, 298.15 K, from a machine-learned potential, ±2 kJ/mol)

reaction	type	ΔH (kJ/mol)	Gibbs energy of reaction (kJ/mol)
CS(=O)(=O)C1OCOO1 + chlorine, ClCl -> O=S(=O)(CCl)C1OCOO1 + hydrogen chloride, Cl	chlorination of a saturated carbon	-92	-89
COC1CC(C)C1C + chlorine, ClCl -> COC1CC(C)(Cl)C1C + hydrogen chloride, Cl	chlorination of a saturated carbon	-137	-134
O=C(O)N1CCC(F)C1 + methanol, CO -> COC(=O)N1CCC(F)C1 + water, O	esterification with methanol	-18	-13
FC(Cl)C1CO1 + chlorine, ClCl -> FC(Cl)C1(Cl)CO1 + hydrogen chloride, Cl	chlorination of a saturated carbon	-118	-114
N=C(N)CCCl -> C=CC(=N)N + hydrogen chloride, Cl	loss of hydrogen chloride	57	15
C=CCC(CO)CO + 1,3-butadiene, C=CC=C -> OCC(CO)CC1CC=CCC1	Diels-Alder reaction with 1,3-butadiene	-162	-100
C#CCC(O)NC(C)=O -> C#CCC(=O)NC(C)=O + hydrogen, [H][H]	loss of hydrogen from the alcohol	41	6
NN=CC(F)F + hydrogen, [H][H] -> NNCC(F)F	hydrogenation of the C=N bond	-72	-35
CC(=O)Oc1ccsc1 + nitric acid, O[N+](=O)[O-] -> CC(=O)Oc1ccsc1[N+](=O)[O-] + water, O	nitration of the aromatic ring with nitric acid	-102	-94
Cc1ccc(CN)[nH]1 + chlorine, ClCl -> NCc1ccc(CCl)[nH]1 + hydrogen chloride, Cl	chlorination of a saturated carbon	-118	-115
C=NOC(=O)CCl + water, O -> C=NOC(=O)CO + hydrogen chloride, Cl	exchange of chlorine for hydroxyl	2	5
C=COCC(=C)N + hydrogen, [H][H] -> C=C(N)COCC	hydrogenation of the C=C bond	-115	-81